## Bonds broken and formed (calculated, gas phase, 298.15 K, bond dissociation enthalpies in kJ/mol, ±2 kJ/mol)

Oc1cnc(Br)cn1 + CCl -> C + Oc1cnc(Br)c(Cl)n1: ΔH -15.4 kJ/mol
  broken: H-C in Oc1cnc(Br)cn1 459.9, C-Cl in CCl 349.7
  formed: H-C in C 438.0, C-Cl in Oc1cnc(Br)c(Cl)n1 387.0